# Calculated conformers (gas phase, atoms numbered as in the SMILES, hydrogens last, ±0.4 kJ/mol)

## CO[C@]1(S(C)(=O)=O)CCNC[C@@H](F)C1

conformer,shape,energy above the lowest (kJ/mol)
1,C1-O2-C3-S4 81°; O2-C3-S4-C5 55°,0.0
2,C1-O2-C3-S4 82°; O2-C3-S4-C5 49°,4.2
3,C1-O2-C3-S4 80°; O2-C3-S4-C5 47°,6.2
4,C1-O2-C3-S4 77°; O2-C3-S4-C5 54°,9.3
5,C1-O2-C3-S4 -171°; O2-C3-S4-C5 55°,12.3

## CO[C@]1(S(C)(=O)=O)SCN[C@H]2CCC[C@H]21

conformer,shape,energy above the lowest (kJ/mol)
1,C1-O2-C3-S4 -80°; O2-C3-S4-C5 -43°; O2 on C3 axial; S4 on C3 equatorial; C12 on C11 equatorial; C14 on C15 axial,0.0
2,C1-O2-C3-S4 72°; O2-C3-S4-C5 58°; O2 on C3 axial; S4 on C3 equatorial; C12 on C11 equatorial; C14 on C15 axial,0.9
3,C1-O2-C3-S4 73°; O2-C3-S4-C5 -165°; O2 on C3 axial; S4 on C3 equatorial; C12 on C11 equatorial; C14 on C15 axial,4.5
4,C1-O2-C3-S4 61°; O2-C3-S4-C5 -84°; O2 on C3 axial; S4 on C3 equatorial; C12 on C11 equatorial; C14 on C15 axial,8.7
5,C1-O2-C3-S4 -80°; O2-C3-S4-C5 -43°; O2 on C3 axial; S4 on C3 equatorial; C12 on C11 equatorial; C14 on C15 axial,11.2

## CO[C@]1(S(C)(=O)=O)SCN[C@@H]2CCC[C@@H]21

conformer,shape,energy above the lowest (kJ/mol)
1,C1-O2-C3-S4 -70°; O2-C3-S4-C5 -50°; hydrogen bond N10-H···O6 2.08 Å,0.0
2,C1-O2-C3-S4 56°; O2-C3-S4-C5 162°,1.3
3,C1-O2-C3-S4 84°; O2-C3-S4-C5 55°; hydrogen bond N10-H···O7 2.29 Å,3.5
4,C1-O2-C3-S4 -79°; O2-C3-S4-C5 -49°; hydrogen bond N10-H···O7 2.19 Å,4.0
5,C1-O2-C3-S4 62°; O2-C3-S4-C5 -92°,4.8